## Calculated conformers (isolated molecules, atoms numbered as in the SMILES, hydrogens last, from a machine-learned potential, ±0.4 kJ/mol)

### CN[C@H](O)c1c(NO)cccc1OCc1ccoc1

conformer: shape | ΔE (kJ/mol)
1: C1-N2-C3-O4 65°; N2-C3-O4-H25 -94°; N2-C3-C5-C6 -70°; C5-C6-N7-O8 166°; C6-N7-O8-H27 121°; hydrogen bond N7-H···N2 2.18 Å | 0.00
2: C1-N2-C3-O4 -167°; N2-C3-O4-H25 42°; N2-C3-C5-C6 66°; C5-C6-N7-O8 165°; C6-N7-O8-H27 121°; hydrogen bond N7-H···O4 2.04 Å | 3.22
3: C1-N2-C3-O4 -69°; N2-C3-O4-H25 172°; N2-C3-C5-C6 4°; C5-C6-N7-O8 -157°; C6-N7-O8-H27 -122°; hydrogen bond N7-H···N2 2.01 Å | 9.67
4: C1-N2-C3-O4 -57°; N2-C3-O4-H25 -69°; N2-C3-C5-C6 -111°; C5-C6-N7-O8 -168°; C6-N7-O8-H27 -120° | 12.11
5: C1-N2-C3-O4 83°; N2-C3-O4-H25 36°; N2-C3-C5-C6 97°; C5-C6-N7-O8 156°; C6-N7-O8-H27 -58°; hydrogen bond N7-H···O4 1.89 Å | 14.23

### C[C@H]1CCN(S)C1

conformer: shape; ΔE (kJ/mol)
1: C4-N5-S6-H16 61°; 0.00
2: C4-N5-S6-H16 119°; 9.87
3: C4-N5-S6-H16 -118°; 9.89

### C#CC/C(=N\C)Oc1ccccc1

conformer: shape | ΔE (kJ/mol)
1: C2-C3-C4-N5 -83°; C3-C4-O7-C8 -175°; C4-O7-C8-C9 -112° | 0.00
2: C2-C3-C4-N5 -68°; C3-C4-O7-C8 56°; C4-O7-C8-C9 -150° | 15.33
3: C2-C3-C4-N5 111°; C3-C4-O7-C8 -50°; C4-O7-C8-C9 -50° | 17.76

### CC(=O)N[C@]1(O)[C@@H](/C=N/O)C[C@H]1/N=N/c1cccc(C(C)=O)c1

1: C1-C2-N4-C5 175°; C2-N4-C5-O6 -58°; N4-C5-O6-H28 70°; C5-C7-C8-N9 -126°; C8-N9-O10-H31 179°; hydrogen bond O6-H···O3 2.22 Å | 0.00
2: C1-C2-N4-C5 176°; C2-N4-C5-O6 -61°; N4-C5-O6-H28 75°; C5-C7-C8-N9 -124°; C8-N9-O10-H31 179° | 3.19
3: C1-C2-N4-C5 170°; C2-N4-C5-O6 -175°; N4-C5-O6-H28 -88°; C5-C7-C8-N9 -7°; C8-N9-O10-H31 179°; hydrogen bond O6-H···N9 1.94 Å | 6.16
4: C1-C2-N4-C5 -166°; C2-N4-C5-O6 78°; N4-C5-O6-H28 -122°; C5-C7-C8-N9 65°; C8-N9-O10-H31 -177°; hydrogen bond O6-H···N9 2.02 Å | 9.53

### N#CC[C@H](C#N)C[SiH3]

1: C2-C3-C4-C5 -175°; C3-C4-C7-Si8 -177° | 0.00
2: C2-C3-C4-C5 -178°; C3-C4-C7-Si8 62° | 2.14
3: C2-C3-C4-C5 68°; C3-C4-C7-Si8 -174° | 3.92
4: C2-C3-C4-C5 -63°; C3-C4-C7-Si8 -176° | 5.79
5: C2-C3-C4-C5 -63°; C3-C4-C7-Si8 -71° | 7.54

### C[S@](=O)C[C@](O)(C#N)c1ccc(C(F)(F)F)cc1

1: C1-S2-C4-C5 89°; S2-C4-C5-O6 57°; C4-C5-O6-H24 -53°; C4-C5-C9-C10 -98°; C11-C12-C13-F14 -88°; hydrogen bond O6-H···O3 1.79 Å | 0.00
2: C1-S2-C4-C5 163°; S2-C4-C5-O6 -68°; C4-C5-O6-H24 42°; C4-C5-C9-C10 -107°; C11-C12-C13-F14 3°; hydrogen bond O6-H···O3 1.83 Å | 2.13
3: C1-S2-C4-C5 164°; S2-C4-C5-O6 -68°; C4-C5-O6-H24 42°; C4-C5-C9-C10 69°; C11-C12-C13-F14 -45°; hydrogen bond O6-H···O3 1.83 Å | 2.15
4: C1-S2-C4-C5 164°; S2-C4-C5-O6 -68°; C4-C5-O6-H24 41°; C4-C5-C9-C10 -105°; C11-C12-C13-F14 63°; hydrogen bond O6-H···O3 1.83 Å | 2.38